Calculated positions (Å), a relaxed molecule. Atoms in the order of the SMILES, hydrogens last

C1: at (2.124, 2.370, 1.305)
C2: at (1.649, 1.465, 0.661)
N3: at (1.228, 0.448, -0.108)
C4: at (0.016, 0.039, 0.029)
C5: at (-0.475, -1.055, -0.783)
C6: at (-1.733, -1.485, -0.642)
Br7: at (-2.444, -2.890, -1.649)
H8: at (2.529, 3.168, 1.876)
H9: at (-0.668, 0.494, 0.745)
H10: at (0.206, -1.499, -1.495)
H11: at (-2.430, -1.056, 0.061)

SMILES: C#C/N=C/C=C/Br